**Calculated proton affinities of COCC(F)NC(C)=O (isolated molecules, 298.15 K, from a machine-learned potential, ±0.5 kcal/mol)**

ion formed          atom  proton affinity (kcal/mol)
COCC(F)NC(C)=[OH+]  O     215.0